Calculated bonds broken and formed (gas phase, 298.15 K, bond dissociation enthalpies in kJ/mol, ±2 kJ/mol)

CC(=O)N=CC=O + hydrogen, [H][H] -> methane, C + O=CC=NC=O
Broken: C-C in CC(=O)N=CC=O 267.9, H-H in hydrogen, [H][H] 435.4
Formed: C-H in methane, C 438.0, C-H in O=CC=NC=O 275.7
ΔH = 703.3 - 713.7 = -10.4 kJ/mol

COCC(=O)OCN + ammonia, N -> COC(N)C(=O)OCN + hydrogen, [H][H]
Broken: C-H in COCC(=O)OCN 367.3, N-H in ammonia, N 448.6
Formed: C-N in COC(N)C(=O)OCN 332.1, H-H in hydrogen, [H][H] 435.4
ΔH = 815.9 - 767.5 = 48.4 kJ/mol

Cc1cocc1CN + chloromethane, CCl -> methane, C + Cc1coc(Cl)c1CN
Broken: H-C in Cc1cocc1CN 499.1, C-Cl in chloromethane, CCl 349.7
Formed: H-C in methane, C 438.0, C-Cl in Cc1coc(Cl)c1CN 425.7
ΔH = 848.8 - 863.7 = -14.9 kJ/mol

C#Cc1ccc(CO)s1 + ammonia, N -> C#Cc1ccc(CN)s1 + water, O
Broken: C-O in C#Cc1ccc(CO)s1 322.9, N-H in ammonia, N 448.6
Formed: C-N in C#Cc1ccc(CN)s1 289.5, O-H in water, O 496.4
ΔH = 771.5 - 785.9 = -14.4 kJ/mol